Computed reaction enthalpies from bond strengths (gas phase, 298.15 K, bond dissociation enthalpies in kJ/mol, ±2 kJ/mol):

NCCC(=O)OCC(=O)O + ClCl (chlorine) -> NCCC(=O)OC(Cl)C(=O)O + Cl (hydrogen chloride)
Broken: C-H in NCCC(=O)OCC(=O)O 399.3, Cl-Cl in ClCl (chlorine) 242.0
Formed: C-Cl in NCCC(=O)OC(Cl)C(=O)O 312.8, H-Cl in Cl (hydrogen chloride) 431.1
ΔH = 641.3 - 743.9 = -102.6 kJ/mol